# Electron affinities of radicals, computed (isolated molecules, 298.15 K, machine-learned potential, ±2 kJ/mol)

| radical | anion | electron affinity (kJ/mol) |
| --- | --- | --- |
| COC1CC[C](C(C)=O)CC1 | COC1CC[C-](C(C)=O)CC1 | 147.6 |
| [CH2]C(=O)NC1CCC(OC)CC1 | [CH2-]C(=O)NC1CCC(OC)CC1 | 155.7 |
| [CH2]C(=O)C1CCC(OC)CC1 | [CH2-]C(=O)C1CCC(OC)CC1 | 191.9 |
| COC1CCC([N]C(C)=O)CC1 | COC1CCC([N-]C(C)=O)CC1 | 267.8 |